Computed bond lengths and angles (gas phase, atoms numbered as in the SMILES, hydrogens last)

CC(=O)[C@H]1S[C@@H](S(C)(=O)=O)OC[C@@H]1S(N)(=O)=O

bond	length (Å)
C1-C2	1.498
C2=O3	1.211
C2-C4	1.532
C4-S5	1.824
S5-C6	1.815
C6-S7	1.810
S7-C8	1.761
S7=O9	1.431
S7=O10	1.429
C6-O11	1.392
O11-C12	1.422
C12-C13	1.525
C13-S14	1.790
S14-N15	1.636
S14=O16	1.427
S14=O17	1.428
C13-C4	1.534
C1-H18	1.089
C1-H19	1.091
C1-H20	1.085
C4-H21	1.091
C6-H22	1.096
C8-H23	1.085
C8-H24	1.088
C8-H25	1.086
C12-H26	1.085
C12-H27	1.095
C13-H28	1.092
N15-H29	1.014
N15-H30	1.010

angle	value (degrees)
C1-C2-O3	123.1
C1-C2-C4	118.6
O3-C2-C4	118.3
C2-C4-S5	109.5
C2-C4-C13	114.6
S5-C4-C13	109.8
C4-S5-C6	94.3
S5-C6-S7	109.5
S5-C6-O11	113.8
S7-C6-O11	107.0
C6-S7-C8	103.2
C6-S7-O9	106.5
C6-S7-O10	106.7
C8-S7-O9	109.2

CC(=O)[C@H]1S[C@@H]([N+](=O)[O-])CC[C@@H]1S

bond	length (Å)
C1-C2	1.503
C2=O3	1.209
C2-C4	1.534
C4-S5	1.818
S5-C6	1.788
C6-N7	1.517
N7=O8	1.220
N7-O9	1.219
C6-C10	1.525
C10-C11	1.522
C11-C12	1.527
C12-S13	1.829
C12-C4	1.525
C1-H14	1.088
C1-H15	1.086
C1-H16	1.090
C4-H17	1.095
C6-H18	1.087
C10-H19	1.090
C10-H20	1.091
C11-H21	1.092
C11-H22	1.090
C12-H23	1.087
S13-H24	1.337

angle	value (degrees)
C1-C2-O3	122.5
C1-C2-C4	117.3
O3-C2-C4	120.0
C2-C4-S5	114.5
C2-C4-C12	112.3
S5-C4-C12	113.4
C4-S5-C6	103.0
S5-C6-N7	113.2
S5-C6-C10	115.1
N7-C6-C10	107.9
C6-N7-O8	118.4
C6-N7-O9	115.9
O8-N7-O9	125.5
C6-C10-C11	114.1

CC(=O)[C@H]1S[C@H]2COCC[C@@]2(O)C[C@H]1NS(=O)(=O)C1CC1

bond	length (Å)
C1-C2	1.499
C2=O3	1.214
C2-C4	1.524
C4-S5	1.839
S5-C6	1.812
C6-C7	1.526
C7-O8	1.407
O8-C9	1.421
C9-C10	1.515
C10-C11	1.524
C11-O12	1.431
C11-C13	1.537
C13-C14	1.522
C14-N15	1.471
N15-S16	1.648
S16=O17	1.438
S16=O18	1.430
S16-C19	1.740
C19-C20	1.503
C20-C21	1.496
C14-C4	1.544
C21-C19	1.505
C11-C6	1.539
C1-H22	1.085
C1-H23	1.092
C1-H24	1.090
C4-H25	1.091
C6-H26	1.093
C7-H27	1.088
C7-H28	1.096
C9-H29	1.095
C9-H30	1.087
C10-H31	1.091
C10-H32	1.090
O12-H33	0.961
C13-H34	1.090
C13-H35	1.089
C14-H36	1.091
N15-H37	1.018
C19-H38	1.079
C20-H39	1.078
C20-H40	1.079
C21-H41	1.079
C21-H42	1.078

angle	value (degrees)
C1-C2-O3	122.5
C1-C2-C4	115.6
O3-C2-C4	121.9
C2-C4-S5	104.6
C2-C4-C14	113.9
S5-C4-C14	112.1
C4-S5-C6	98.0
S5-C6-C7	110.5
S5-C6-C11	111.1
C7-C6-C11	111.5
C6-C7-O8	112.9
C7-O8-C9	110.2
O8-C9-C10	110.1
C9-C10-C11	111.9